## Bond lengths and angles (calculated, isolated molecules, atoms numbered as in the SMILES, hydrogens last)

### CN(c1cccc2conc12)C1CCCCC1

bond,length (Å)
C1-N2,1.447
N2-C3,1.383
C3:C4,1.378
C4:C5,1.431
C5:C6,1.360
C6:C7,1.424
C7:C8,1.366
C8:O9,1.336
O9:N10,1.386
N10:C11,1.325
N2-C12,1.471
C12-C13,1.524
C13-C14,1.527
C14-C15,1.525
C15-C16,1.525
C16-C17,1.527
C11:C3,1.448
C17-C12,1.529
C11:C7,1.432

angle,value (degrees)
C1-N2-C3,116.2
C1-N2-C12,115.8
C3-N2-C12,119.1
N2-C3-C4,123.7
N2-C3-C11,121.0
C4-C3-C11,115.1
C3-C4-C5,123.4
C4-C5-C6,122.6
C5-C6-C7,116.4
C6-C7-C8,135.2
C6-C7-C11,121.8
C8-C7-C11,103.0
C7-C8-O9,110.1
C8-O9-N10,110.1

### CN(c1cccc2nccnc12)[C@@H]1CC[C@H]2CCC[C@H]2CC1

bond,length (Å)
C1-N2,1.448
N2-C3,1.392
C3:C4,1.384
C4:C5,1.411
C5:C6,1.368
C6:C7,1.413
C7:N8,1.363
N8:C9,1.310
C9:C10,1.412
C10:N11,1.312
N11:C12,1.359
N2-C13,1.477
C13-C14,1.525
C14-C15,1.529
C15-C16,1.525
C16-C17,1.553
C17-C18,1.532
C18-C19,1.525
C19-C20,1.534
C20-C21,1.532
C21-C22,1.529
C12:C3,1.441
C22-C13,1.527
C12:C7,1.420
C20-C16,1.554

angle,value (degrees)
C1-N2-C3,116.1
C1-N2-C13,115.0
C3-N2-C13,117.5
N2-C3-C4,122.5
N2-C3-C12,120.0
C4-C3-C12,117.3
C3-C4-C5,122.0
C4-C5-C6,121.4
C5-C6-C7,118.8
C6-C7-N8,118.2
C6-C7-C12,120.6
N8-C7-C12,121.1
C7-N8-C9,116.6
N8-C9-C10,122.3